# Calculated electron affinities of radicals (gas phase, 298.15 K, ±2 kJ/mol)

radical,anion,electron affinity (kJ/mol)
COC(C)=N[CH]C(=O)O,COC(C)=N[CH-]C(=O)O,164.8
[O]c1ccc(CO)s1,[O-]c1ccc(CO)s1,218.0
[O]Cc1ccc(O)s1,[O-]Cc1ccc(O)s1,224.8
[CH2]C(=O)OC(CC=O)COc1ccccc1,[CH2-]C(=O)OC(CC=O)COc1ccccc1,225.9
CC(=O)OC([CH]C=O)COc1ccccc1,CC(=O)OC([CH-]C=O)COc1ccccc1,244.0
[O]c1cccc2ccc([N+](=O)[O-])cc12,O=[N+]([O-])c1ccc2cccc([O-])c2c1,282.9
COC(C)=NCC([O])=O,COC(C)=NCC(=O)[O-],346.0